# Bonds broken and formed (computed, isolated molecules, 298.15 K, bond dissociation enthalpies in kJ/mol, from a machine-learned potential, ±1.9 kJ/mol)

C=CC=NC(=O)OC + hydrogen, [H][H] -> C=CC=N + methyl formate, COC=O: ΔH -13 kJ/mol
  broken: N-C in C=CC=NC(=O)OC 349, H-H in hydrogen, [H][H] 435
  formed: N-H in C=CC=N 381, C-H in methyl formate, COC=O 416